**Heats of reaction, computed (gas phase, 298.15 K, ±0.8 kcal/mol)**

reaction	type	ΔH (kcal/mol)
CN(C)c1ccc([N+](=O)[O-])cn1 + ClCl → CN(CCl)c1ccc([N+](=O)[O-])cn1 + Cl	chlorination of a saturated carbon	-31.4
CN(C)c1ccc([N+](=O)[O-])cn1 + O[N+](=O)[O-] → CN(C)c1ccc([N+](=O)[O-])c([N+](=O)[O-])n1 + O	nitration of the aromatic ring with nitric acid	-21.3
CN(C)c1ccc([N+](=O)[O-])nc1 + ClCl → CN(C)c1cnc([N+](=O)[O-])c(Cl)c1 + Cl	chlorination of the aromatic ring	-22.4
CN(C)c1ccc([N+](=O)[O-])nc1 + O[N+](=O)[O-] → CN(C)c1cnc([N+](=O)[O-])c([N+](=O)[O-])c1 + O	nitration of the aromatic ring with nitric acid	-19.5
COC(=O)c1ccc(Br)cn1 + O[N+](=O)[O-] → COC(=O)c1cc([N+](=O)[O-])c(Br)cn1 + O	nitration of the aromatic ring with nitric acid	-20.9